Conformers (computed, gas phase, atoms numbered as in the SMILES, hydrogens last, ±0.4 kJ/mol)

**C#CCc1ccc(C(F)(F)F)o1**

conformer: shape | energy above the lowest (kJ/mol)
- 1: C2-C3-C4-C5 -1°; C6-C7-C8-F9 123° | 0.00
- 2: C2-C3-C4-C5 113°; C6-C7-C8-F9 -121° | 4.46

**C#CCc1ccc(C(N)=O)o1**

- 1: C2-C3-C4-C5 0°; C6-C7-C8-N9 179°; C7-C8-N9-H17 177° | 0.00
- 2: C2-C3-C4-C5 -118°; C6-C7-C8-N9 179°; C7-C8-N9-H17 -175° | 2.32
- 3: C2-C3-C4-C5 1°; C6-C7-C8-N9 10°; C7-C8-N9-H17 23° | 12.05

**C#CCc1ccc(CC#C)o1**

- 1: C2-C3-C4-C5 -1°; C6-C7-C8-C9 0° | 0.00
- 2: C2-C3-C4-C5 2°; C6-C7-C8-C9 117° | 3.08
- 3: C2-C3-C4-C5 112°; C6-C7-C8-C9 109° | 6.51
- 4: C2-C3-C4-C5 -67°; C6-C7-C8-C9 66° | 14.88

**C#CCc1ccc(CN)o1**

- 1: C2-C3-C4-C5 -1°; C6-C7-C8-N9 -113°; C7-C8-N9-H18 55° | 0.00
- 2: C2-C3-C4-C5 116°; C6-C7-C8-N9 -114°; C7-C8-N9-H18 55° | 2.60
- 3: C2-C3-C4-C5 -114°; C6-C7-C8-N9 -114°; C7-C8-N9-H18 -61° | 3.30
- 4: C2-C3-C4-C5 -115°; C6-C7-C8-N9 15°; C7-C8-N9-H18 69° | 7.29
- 5: C2-C3-C4-C5 -67°; C6-C7-C8-N9 -112°; C7-C8-N9-H18 55° | 7.50

**C#CCc1ccc(Cc2ccccc2)o1**

- 1: C2-C3-C4-C5 2°; C6-C7-C8-C9 -1°; C7-C8-C9-C10 95° | 0.00
- 2: C2-C3-C4-C5 1°; C6-C7-C8-C9 112°; C7-C8-C9-C10 -84° | 1.87
- 3: C2-C3-C4-C5 -2°; C6-C7-C8-C9 110°; C7-C8-C9-C10 91° | 1.98
- 4: C2-C3-C4-C5 -113°; C6-C7-C8-C9 -112°; C7-C8-C9-C10 -97° | 4.86

**C#CCc1ccc(SC)o1**

- 1: C2-C3-C4-C5 -113°; C6-C7-S8-C9 114° | 0.00
- 2: C2-C3-C4-C5 1°; C6-C7-S8-C9 1° | 2.00